Conformers (calculated, gas phase, atoms numbered as in the SMILES, hydrogens last, machine-learned potential, ±0.1 kcal/mol)

O=C(CCl)C(=O)c1ccc(F)cc1

conformer: shape, energy above the lowest (kcal/mol)
- 1: O1-C2-C3-Cl4 -119°; O1-C2-C5-O6 -133°; C2-C5-C7-C8 -172°, 0.00
- 2: O1-C2-C3-Cl4 -5°; O1-C2-C5-O6 -148°; C2-C5-C7-C8 10°, 0.86

19
O=C(CCl)C(=O)c1ccc(F)cc1 conformer 1, 0.00 kcal/mol
O 0.24 2.56 0.80
C -0.73 1.87 1.00
C -1.70 2.12 2.13
Cl -1.68 0.68 3.18
C -1.11 0.72 0.06
O -2.28 0.67 -0.28
C -0.07 -0.19 -0.46
C -0.43 -1.10 -1.45
C 0.50 -2.01 -1.95
C 1.78 -1.98 -1.42
F 2.68 -2.85 -1.90
C 2.17 -1.10 -0.43
C 1.23 -0.19 0.05
H -2.71 2.24 1.75
H -1.39 2.98 2.70
H -1.44 -1.09 -1.82
H 0.25 -2.72 -2.72
H 3.18 -1.12 -0.06
H 1.52 0.51 0.81

19
O=C(CCl)C(=O)c1ccc(F)cc1 conformer 2, 0.86 kcal/mol
O 0.29 -1.38 -2.17
C 0.37 -0.17 -2.16
C 0.97 0.66 -3.27
Cl 1.67 -0.34 -4.54
C -0.23 0.68 -1.02
O -0.64 1.78 -1.33
C -0.30 0.15 0.35
C 0.33 -1.03 0.75
C 0.26 -1.45 2.08
C -0.46 -0.68 2.97
F -0.54 -1.09 4.25
C -1.10 0.49 2.61
C -1.02 0.90 1.29
H 0.19 1.29 -3.70
H 1.74 1.31 -2.87
H 0.88 -1.63 0.04
H 0.74 -2.35 2.41
H -1.65 1.05 3.35
H -1.49 1.82 0.97

O=C(CCl)C(=O)c1cccs1

- 1: O1-C2-C3-Cl4 113°; O1-C2-C5-O6 143°; C2-C5-C7-C8 -3°, 0.00
- 2: O1-C2-C3-Cl4 -3°; O1-C2-C5-O6 -172°; C2-C5-C7-C8 1°, 0.15

16
O=C(CCl)C(=O)c1cccs1 conformer 1, 0.00 kcal/mol
O 1.37 -0.30 -1.77
C 1.22 -1.04 -0.83
C 2.27 -2.03 -0.39
Cl 2.86 -1.50 1.21
C -0.09 -1.08 -0.02
O -0.46 -2.17 0.38
C -0.83 0.15 0.18
C -0.52 1.44 -0.20
C -1.49 2.37 0.22
C -2.51 1.77 0.91
S -2.31 0.09 1.05
H 3.10 -2.02 -1.08
H 1.84 -3.02 -0.27
H 0.37 1.68 -0.77
H -1.44 3.43 0.03
H -3.38 2.25 1.34

16
O=C(CCl)C(=O)c1cccs1 conformer 2, 0.15 kcal/mol
O -2.05 0.54 0.02
C -1.60 -0.41 -0.58
C -2.43 -1.44 -1.31
Cl -4.16 -1.13 -1.14
C -0.09 -0.68 -0.68
O 0.27 -1.57 -1.44
C 0.85 0.11 0.10
C 0.65 1.13 1.00
C 1.86 1.61 1.55
C 2.95 0.94 1.05
S 2.53 -0.26 -0.08
H -2.20 -2.43 -0.93
H -2.17 -1.42 -2.37
H -0.33 1.50 1.25
H 1.93 2.40 2.27
H 3.99 1.11 1.29